Acidities, computed (gas phase, 298.15 K, from a machine-learned potential, ±0.5 kcal/mol)

CC(=O)ON1CCOC(Cc2ccccc2)C1

ion formed: atom, deprotonation enthalpy (kcal/mol)
[CH2-]C(=O)ON1CCOC(Cc2ccccc2)C1: C, 367.9

CC(=O)ON1CCOC(Cl)C1

[CH2-]C(=O)ON1CCOC(Cl)C1: C, 364.1

CC(=O)ON1CCOC(F)C1

[CH2-]C(=O)ON1CCOC(F)C1: C, 365.3

CC(=O)ON1CCOC(O)C1

CC(=O)ON1CCOC([O-])C1: O, 356.4
[CH2-]C(=O)ON1CCOC(O)C1: C, 362.9